Enthalpies of isomers of C11H14N4O2, computed (isolated molecules, 298.15 K, ±0.3 kcal/mol)

| isomer | ΔH relative to the lowest isomer listed (kcal/mol) |
| --- | --- |
| O=C(Nc1ccccn1)N(/C=N\O)C1CCC1 | 3.6 |
| O=C(Nc1ccccn1)N(/C=N/O)C1CCC1 | 0.0 |